Electron affinities of radicals (computed, isolated molecules, 298.15 K, machine-learned potential, ±0.5 kcal/mol):

radical: anion | electron affinity (kcal/mol)
O=S(=O)([CH]S)NCS: O=S(=O)([CH-]S)NCS | 56.0
O=S(=O)(C[S])NCS: O=S(=O)(C[S-])NCS | 72.7
O=S(=O)(CS)[N]CS: O=S(=O)(CS)[N-]CS | 79.8
O=S(=O)(CS)NC[S]: O=S(=O)(CS)NC[S-] | 74.8